# Acidities, calculated (gas phase, 298.15 K, ±0.02 eV)

## COC(=O)c1cc(C(F)(F)F)[nH]n1

ion formed: atom, deprotonation enthalpy (eV)
COC(=O)c1cc(C(F)(F)F)[n-]n1: N, 14.277

## C=CCNS(=O)(=O)CN(C)C

C=CC[N-]S(=O)(=O)CN(C)C: N, 14.925
C=CCNS(=O)(=O)[CH-]N(C)C: C, 15.925

## CC(C)c1nc(S)cs1

CC(C)c1nc([S-])cs1: S, 14.722

## C[Si](C)(C)COCc1ccc(N)cc1

C[Si](C)(C)COCc1ccc([NH-])cc1: N, 15.706

## Nc1cccc(NCCO)c1

Nc1cccc([N-]CCO)c1: N, 15.435
Nc1cccc(NCC[O-])c1: O, 15.756
[NH-]c1cccc(NCCO)c1: N, 15.804